Bond dissociation enthalpies (calculated, isolated molecules, 298.15 K, ±2 kJ/mol)

NCC(=O)c1cccc(CN)c1:

bond: radicals formed; bond dissociation enthalpy (kJ/mol)
- C-H: NCC(=O)c1cc[c]c(CN)c1 + hydrogen atom ([H]); 471
- C-H: NCC(=O)c1c[c]cc(CN)c1 + hydrogen atom ([H]); 471
- C-H: NCC(=O)c1[c]c(CN)ccc1 + hydrogen atom ([H]); 468
- C-H: NCC(=O)c1[c]ccc(CN)c1 + hydrogen atom ([H]); 468
- N-H: [NH]CC(=O)c1cccc(CN)c1 + hydrogen atom ([H]); 419
- N-H: [NH]Cc1cccc(C(=O)CN)c1 + hydrogen atom ([H]); 418
- C-C: NC[C]=O + NCc1c[c]ccc1; 409
- C-C: NCC(=O)c1c[c]ccc1 + [CH2]N; 400
- C-N: amino radical ([NH2]) + [CH2]C(=O)c1cccc(CN)c1; 338
- C-H: N[CH]c1cccc(C(=O)CN)c1 + hydrogen atom ([H]); 336
- C-C: [CH2]N + NCc1cccc([C]=O)c1; 324
- C-H: N[CH]C(=O)c1cccc(CN)c1 + hydrogen atom ([H]); 318
- C-N: [CH2]c1cccc(C(=O)CN)c1 + amino radical ([NH2]); 308

NCC(=O)c1cccc(F)c1:

- C-F: NCC(=O)c1c[c]ccc1 + fluorine atom ([F]); 528
- C-H: NCC(=O)c1cc[c]c(F)c1 + hydrogen atom ([H]); 483
- C-H: NCC(=O)c1[c]c(F)ccc1 + hydrogen atom ([H]); 478
- C-H: NCC(=O)c1c[c]cc(F)c1 + hydrogen atom ([H]); 474
- C-H: NCC(=O)c1[c]ccc(F)c1 + hydrogen atom ([H]); 471
- N-H: [NH]CC(=O)c1cccc(F)c1 + hydrogen atom ([H]); 420
- C-C: NC[C]=O + Fc1c[c]ccc1; 407
- C-N: amino radical ([NH2]) + [CH2]C(=O)c1cccc(F)c1; 338
- C-C: [CH2]N + O=[C]c1cccc(F)c1; 326
- C-H: N[CH]C(=O)c1cccc(F)c1 + hydrogen atom ([H]); 315